Effects of one substituent, computed (gas phase, 298.15 K, ±0.03 eV):

Bond dissociation enthalpy:

substituent      molecule                        product                                 bond dissociation enthalpy (eV)
trimethylsilyl   C[Si](C)(C)c1cccnc1S(C)(=O)=O   C[Si](C)(C)c1cc[c]nc1S(C)(=O)=O + [H]   4.699
methylsulfonyl   CS(=O)(=O)c1cccnc1S(C)(=O)=O    CS(=O)(=O)c1cc[c]nc1S(C)(=O)=O + [H]    4.712
4-fluorophenyl   CS(=O)(=O)c1ncccc1-c1ccc(F)cc1  CS(=O)(=O)c1n[c]ccc1-c1ccc(F)cc1 + [H]  4.718
methylthio       CSc1cccnc1S(C)(=O)=O            CSc1cc[c]nc1S(C)(=O)=O + [H]            4.718
methoxycarbonyl  COC(=O)c1cccnc1S(C)(=O)=O       COC(=O)c1cc[c]nc1S(C)(=O)=O + [H]       4.720
methyl           Cc1cccnc1S(C)(=O)=O             Cc1cc[c]nc1S(C)(=O)=O + [H]             4.729
formyl           CS(=O)(=O)c1ncccc1C=O           CS(=O)(=O)c1n[c]ccc1C=O + [H]           4.729
hydroxymethyl    CS(=O)(=O)c1ncccc1CO            CS(=O)(=O)c1n[c]ccc1CO + [H]            4.730
nitro            CS(=O)(=O)c1ncccc1[N+](=O)[O-]  CS(=O)(=O)c1n[c]ccc1[N+](=O)[O-] + [H]  4.736
mercapto         CS(=O)(=O)c1ncccc1S             CS(=O)(=O)c1n[c]ccc1S + [H]             4.736
chloro           CS(=O)(=O)c1ncccc1Cl            CS(=O)(=O)c1n[c]ccc1Cl + [H]            4.743
acetamido        CC(=O)Nc1cccnc1S(C)(=O)=O       CC(=O)Nc1cc[c]nc1S(C)(=O)=O + [H]       4.746

Exchange of bromine for chlorine with Cl:

substituent      molecule                  product                        reaction enthalpy (eV)
mercapto         OB(O)CCC(S)Br             OB(O)CCC(S)Cl + Br             0.067
trifluoromethyl  OB(O)CCC(Br)C(F)(F)F      OB(O)CCC(Cl)C(F)(F)F + Br      0.080
H                OB(O)CCCBr                OB(O)CCCCl + Br                0.096
acetyl           CC(=O)C(Br)CCB(O)O        CC(=O)C(Cl)CCB(O)O + Br        0.096
chloromethyl     OB(O)CCC(Br)CCl           OB(O)CCC(Cl)CCl + Br           0.096
4-chlorophenyl   OB(O)CCC(Br)c1ccc(Cl)cc1  OB(O)CCC(Cl)c1ccc(Cl)cc1 + Br  0.102

Proton affinity:

substituent      molecule                     product                          proton affinity (eV)
nitro            N#Cc1cc([N+](=O)[O-])n[nH]1  N#Cc1cc([N+](=O)[O-])[nH+][nH]1  8.000
formyl           N#Cc1cc(C=O)n[nH]1           N#Cc1cc(C=O)[nH+][nH]1           8.382
acetyl           CC(=O)c1cc(C#N)[nH]n1        CC(=O)c1cc(C#N)[nH][nH+]1        8.583
H                N#Cc1ccn[nH]1                N#Cc1cc[nH+][nH]1                8.621
ethynyl          C#Cc1cc(C#N)[nH]n1           C#Cc1cc(C#N)[nH][nH+]1           8.649
methoxycarbonyl  COC(=O)c1cc(C#N)[nH]n1       COC(=O)c1cc(C#N)[nH][nH+]1       8.692
vinyl            C=Cc1cc(C#N)[nH]n1           C=Cc1cc(C#N)[nH][nH+]1           8.818
methoxy          COc1cc(C#N)[nH]n1            COc1cc(C#N)[nH][nH+]1            8.847
ethyl            CCc1cc(C#N)[nH]n1            CCc1cc(C#N)[nH][nH+]1            8.910
isopropyl        CC(C)c1cc(C#N)[nH]n1         CC(C)c1cc(C#N)[nH][nH+]1         8.954
cyclopropyl      N#Cc1cc(C2CC2)n[nH]1         N#Cc1cc(C2CC2)[nH+][nH]1         8.979
aminomethyl      N#Cc1cc(CN)n[nH]1            N#Cc1cc(CN)[nH+][nH]1            9.149